Calculated bond strengths (gas phase, 298.15 K, machine-learned potential, ±0.5 kcal/mol):

C=CCC1CN1OC(F)(F)F:

bond: radicals formed | bond dissociation enthalpy (kcal/mol)
- N-O: C=CCC1C[N]1 + [O]C(F)(F)F | 63.8
- C-C: [CH2]C=C + FC(F)(F)ON1[CH]C1 | 83.2
- C-O: C=CCC1CN1[O] + F[C](F)F | 84.4
- C-H: C=C[CH]C1CN1OC(F)(F)F + [H] | 85.5
- C-C: [CH]=C + [CH2]C1CN1OC(F)(F)F | 98.8
- C-H: C=CC[C]1CN1OC(F)(F)F + [H] | 104.3
- C-H: C=CCC1[CH]N1OC(F)(F)F + [H] | 105.6
- C-H: C=[C]CC1CN1OC(F)(F)F + [H] | 108.7
- C-H: [CH]=CCC1CN1OC(F)(F)F + [H] | 111.2
- C-F: C=CCC1CN1O[C](F)F + [F] | 128.9

C=CCC1CN1[Si](C)(C)C:

- C-C: [CH2]C=C + C[Si](C)(C)N1[CH]C1 | 79.9
- C-H: C=C[CH]C1CN1[Si](C)(C)C + [H] | 85.1
- C-Si: C=CCC1CN1[Si](C)C + [CH3] | 92.5
- C-C: [CH]=C + [CH2]C1CN1[Si](C)(C)C | 99.1
- N-Si: C=CCC1C[N]1 + C[Si](C)C | 99.2
- C-H: [CH2][Si](C)(C)N1CC1CC=C + [H] | 101.5
- C-H: C=CC[C]1CN1[Si](C)(C)C + [H] | 101.8
- C-H: C=CCC1[CH]N1[Si](C)(C)C + [H] | 101.9
- C-H: C=[C]CC1CN1[Si](C)(C)C + [H] | 108.4
- C-H: [CH]=CCC1CN1[Si](C)(C)C + [H] | 111.0

C=CCN1CC1:

- C-N: [CH2]C=C + C1C[N]1 | 64.3
- C-H: C=C[CH]N1CC1 + [H] | 81.4
- C-C: [CH]=C + [CH2]N1CC1 | 96.2
- C-H: C=CCN1[CH]C1 + [H] | 104.6
- C-H: C=[C]CN1CC1 + [H] | 108.8
- C-H: [CH]=CCN1CC1 + [H] | 111.1